Calculated electron affinities of radicals (gas phase, 298.15 K, machine-learned potential, ±0.6 kcal/mol):

{"radical": "O=[N+]([O-])c1ccc2ccc([S])cc2n1", "anion": "O=[N+]([O-])c1ccc2ccc([S-])cc2n1", "electron_affinity_kcal_per_mol": 71.4}
{"radical": "O=[N+]([O-])c1ccc2ccc([S])nc2c1", "anion": "O=[N+]([O-])c1ccc2ccc([S-])nc2c1", "electron_affinity_kcal_per_mol": 75.6}
{"radical": "[O]Cc1ccc2ccc(Br)nc2c1", "anion": "[O-]Cc1ccc2ccc(Br)nc2c1", "electron_affinity_kcal_per_mol": 57.3}
{"radical": "[O]Cc1ccc2ccc(C(F)(F)F)cc2n1", "anion": "[O-]Cc1ccc2ccc(C(F)(F)F)cc2n1", "electron_affinity_kcal_per_mol": 58.1}
{"radical": "[O]Cc1ccc2ccc(C3CC3)cc2n1", "anion": "[O-]Cc1ccc2ccc(C3CC3)cc2n1", "electron_affinity_kcal_per_mol": 52.1}
{"radical": "[O]Cc1ccc2ccc(F)nc2c1", "anion": "[O-]Cc1ccc2ccc(F)nc2c1", "electron_affinity_kcal_per_mol": 56.0}
{"radical": "[O]Cc1ccc2ccc(S)nc2c1", "anion": "[O-]Cc1ccc2ccc(S)nc2c1", "electron_affinity_kcal_per_mol": 55.0}
{"radical": "OCc1ccc2ccc([S])nc2c1", "anion": "OCc1ccc2ccc([S-])nc2c1", "electron_affinity_kcal_per_mol": 67.3}